# Proton affinities of O=Cc1cccc(CCl)c1 (calculated, gas phase, 298.15 K, from a machine-learned potential, ±0.5 kcal/mol)

{"ion_formed": "[OH+]=Cc1cccc(CCl)c1", "atom": "O", "proton_affinity_kcal_per_mol": 198.2}